# Proton affinities, computed (isolated molecules, 298.15 K, from a machine-learned potential, ±0.5 kcal/mol)

## CC(=O)N1CCC1

ion formed,atom,proton affinity (kcal/mol)
CC(=[OH+])N1CCC1,O,220.8

## CC(=O)N1CCCNC1(CO)C(F)F

ion formed,atom,proton affinity (kcal/mol)
CC(=O)N1CCC[NH2+]C1(CO)C(F)F,N,222.8
CC(=[OH+])N1CCCNC1(CO)C(F)F,O,214.4

## CC(=O)N1CCCOC1Br

ion formed,atom,proton affinity (kcal/mol)
CC(=[OH+])N1CCCOC1Br,O,209.6
CC(=O)N1CCC[OH+]C1Br,O,185.8